# Bond lengths and angles, computed (isolated molecules, atoms numbered as in the SMILES, hydrogens last)

## CS[C@@H](N)C(=O)OCC(C)C

{"bond": "C1-S2", "length_angstrom": 1.801}
{"bond": "S2-C3", "length_angstrom": 1.842}
{"bond": "C3-N4", "length_angstrom": 1.433}
{"bond": "C3-C5", "length_angstrom": 1.510}
{"bond": "C5=O6", "length_angstrom": 1.207}
{"bond": "C5-O7", "length_angstrom": 1.333}
{"bond": "O7-C8", "length_angstrom": 1.441}
{"bond": "C8-C9", "length_angstrom": 1.518}
{"bond": "C9-C10", "length_angstrom": 1.523}
{"bond": "C9-C11", "length_angstrom": 1.524}
{"bond": "C1-H12", "length_angstrom": 1.087}
{"bond": "C1-H13", "length_angstrom": 1.087}
{"bond": "C1-H14", "length_angstrom": 1.087}
{"bond": "C3-H15", "length_angstrom": 1.088}
{"bond": "N4-H16", "length_angstrom": 1.012}
{"bond": "N4-H17", "length_angstrom": 1.010}
{"bond": "C8-H18", "length_angstrom": 1.089}
{"bond": "C8-H19", "length_angstrom": 1.088}
{"bond": "C9-H20", "length_angstrom": 1.093}
{"bond": "C10-H21", "length_angstrom": 1.090}
{"bond": "C10-H22", "length_angstrom": 1.092}
{"bond": "C10-H23", "length_angstrom": 1.089}
{"bond": "C11-H24", "length_angstrom": 1.089}
{"bond": "C11-H25", "length_angstrom": 1.090}
{"bond": "C11-H26", "length_angstrom": 1.092}

{"angle": "C1-S2-C3", "value_degrees": 100.6}
{"angle": "S2-C3-N4", "value_degrees": 117.0}
{"angle": "S2-C3-C5", "value_degrees": 106.9}
{"angle": "N4-C3-C5", "value_degrees": 109.1}
{"angle": "C3-C5-O6", "value_degrees": 123.2}
{"angle": "C3-C5-O7", "value_degrees": 111.7}
{"angle": "O6-C5-O7", "value_degrees": 125.1}
{"angle": "C5-O7-C8", "value_degrees": 115.7}
{"angle": "O7-C8-C9", "value_degrees": 111.9}
{"angle": "C8-C9-C10", "value_degrees": 111.3}
{"angle": "C8-C9-C11", "value_degrees": 108.6}
{"angle": "C10-C9-C11", "value_degrees": 111.4}

## CS[C@@H](N)C(=O)OCC1CC1

{"bond": "C1-S2", "length_angstrom": 1.802}
{"bond": "S2-C3", "length_angstrom": 1.840}
{"bond": "C3-N4", "length_angstrom": 1.435}
{"bond": "C3-C5", "length_angstrom": 1.510}
{"bond": "C5=O6", "length_angstrom": 1.208}
{"bond": "C5-O7", "length_angstrom": 1.332}
{"bond": "O7-C8", "length_angstrom": 1.445}
{"bond": "C8-C9", "length_angstrom": 1.494}
{"bond": "C9-C10", "length_angstrom": 1.504}
{"bond": "C10-C11", "length_angstrom": 1.502}
{"bond": "C11-C9", "length_angstrom": 1.501}
{"bond": "C1-H12", "length_angstrom": 1.087}
{"bond": "C1-H13", "length_angstrom": 1.087}
{"bond": "C1-H14", "length_angstrom": 1.087}
{"bond": "C3-H15", "length_angstrom": 1.088}
{"bond": "N4-H16", "length_angstrom": 1.010}
{"bond": "N4-H17", "length_angstrom": 1.012}
{"bond": "C8-H18", "length_angstrom": 1.088}
{"bond": "C8-H19", "length_angstrom": 1.088}
{"bond": "C9-H20", "length_angstrom": 1.080}
{"bond": "C10-H21", "length_angstrom": 1.080}
{"bond": "C10-H22", "length_angstrom": 1.078}
{"bond": "C11-H23", "length_angstrom": 1.078}
{"bond": "C11-H24", "length_angstrom": 1.080}

{"angle": "C1-S2-C3", "value_degrees": 100.6}
{"angle": "S2-C3-N4", "value_degrees": 116.9}
{"angle": "S2-C3-C5", "value_degrees": 107.4}
{"angle": "N4-C3-C5", "value_degrees": 108.9}
{"angle": "C3-C5-O6", "value_degrees": 123.1}
{"angle": "C3-C5-O7", "value_degrees": 112.0}
{"angle": "O6-C5-O7", "value_degrees": 124.9}
{"angle": "C5-O7-C8", "value_degrees": 115.3}
{"angle": "O7-C8-C9", "value_degrees": 112.1}
{"angle": "C8-C9-C10", "value_degrees": 117.5}
{"angle": "C8-C9-C11", "value_degrees": 118.4}
{"angle": "C10-C9-C11", "value_degrees": 60.0}
{"angle": "C9-C10-C11", "value_degrees": 59.9}
{"angle": "C10-C11-C9", "value_degrees": 60.1}

## CS[C@@H](N)C(=O)OCCN

{"bond": "C1-S2", "length_angstrom": 1.802}
{"bond": "S2-C3", "length_angstrom": 1.835}
{"bond": "C3-N4", "length_angstrom": 1.437}
{"bond": "C3-C5", "length_angstrom": 1.512}
{"bond": "C5=O6", "length_angstrom": 1.206}
{"bond": "C5-O7", "length_angstrom": 1.336}
{"bond": "O7-C8", "length_angstrom": 1.434}
{"bond": "C8-C9", "length_angstrom": 1.511}
{"bond": "C9-N10", "length_angstrom": 1.458}
{"bond": "C1-H11", "length_angstrom": 1.088}
{"bond": "C1-H12", "length_angstrom": 1.087}
{"bond": "C1-H13", "length_angstrom": 1.087}
{"bond": "C3-H14", "length_angstrom": 1.089}
{"bond": "N4-H15", "length_angstrom": 1.010}
{"bond": "N4-H16", "length_angstrom": 1.012}
{"bond": "C8-H17", "length_angstrom": 1.089}
{"bond": "C8-H18", "length_angstrom": 1.087}
{"bond": "C9-H19", "length_angstrom": 1.097}
{"bond": "C9-H20", "length_angstrom": 1.090}
{"bond": "N10-H21", "length_angstrom": 1.012}
{"bond": "N10-H22", "length_angstrom": 1.010}

{"angle": "C1-S2-C3", "value_degrees": 100.6}
{"angle": "S2-C3-N4", "value_degrees": 116.8}
{"angle": "S2-C3-C5", "value_degrees": 108.4}
{"angle": "N4-C3-C5", "value_degrees": 108.7}
{"angle": "C3-C5-O6", "value_degrees": 123.3}
{"angle": "C3-C5-O7", "value_degrees": 111.4}
{"angle": "O6-C5-O7", "value_degrees": 125.3}
{"angle": "C5-O7-C8", "value_degrees": 116.5}
{"angle": "O7-C8-C9", "value_degrees": 111.2}
{"angle": "C8-C9-N10", "value_degrees": 111.1}